Computed reaction thermochemistry (isolated molecules, 298.15 K, machine-learned potential, ±3 kJ/mol)

reaction	type	ΔH (kJ/mol)	ΔG (kJ/mol)	log10 K
CC(=O)c1nccc([N+](=O)[O-])n1 + chlorine, ClCl -> CC(=O)c1ncc(Cl)c([N+](=O)[O-])n1 + hydrogen chloride, Cl	chlorination of the aromatic ring	-94	-93	16.3